**Calculated bonds broken and formed (isolated molecules, 298.15 K, bond dissociation enthalpies in kJ/mol, machine-learned potential, ±3 kJ/mol)**

CS(=O)(=O)CC(=O)CC(O)c1ccc(Cl)cc1 + hydrogen chloride (Cl) → OC(Cl)c1ccc(Cl)cc1 + CC(=O)CS(C)(=O)=O: ΔH 30.0 kJ/mol
  broken: C-C in CS(=O)(=O)CC(=O)CC(O)c1ccc(Cl)cc1 297.0, Cl-H in hydrogen chloride (Cl) 431.1
  formed: C-Cl in OC(Cl)c1ccc(Cl)cc1 295.0, C-H in CC(=O)CS(C)(=O)=O 403.1